## Computed conformers (gas phase, atoms numbered as in the SMILES, hydrogens last, machine-learned potential, ±0.4 kJ/mol)

### CS(=O)(=O)[C@@H]1CC1=O

conformer,shape,ΔE (kJ/mol)
1,C1-S2-C5-C6 139°,0.00
2,C1-S2-C5-C6 -81°,7.28

### CNCn1c([N+](=O)[O-])nc(Cl)c1NC(C)=O

conformer,shape,ΔE (kJ/mol)
1,C1-N2-C3-N4 57°; N2-C3-N4-C5 68°; N4-C5-N6-O7 -4°; C10-C12-N13-C14 112°; C12-N13-C14-C15 -167°; hydrogen bond N2-H···O7 2.27 Å,0.00
2,C1-N2-C3-N4 -58°; N2-C3-N4-C5 -65°; N4-C5-N6-O7 179°; C10-C12-N13-C14 76°; C12-N13-C14-C15 -171°; hydrogen bond N2-H···O8 2.25 Å,4.60
3,C1-N2-C3-N4 162°; N2-C3-N4-C5 -62°; N4-C5-N6-O7 -24°; C10-C12-N13-C14 112°; C12-N13-C14-C15 -168°; hydrogen bond N2-H···O16 2.23 Å,6.21
4,C1-N2-C3-N4 62°; N2-C3-N4-C5 -92°; N4-C5-N6-O7 169°; C10-C12-N13-C14 -114°; C12-N13-C14-C15 168°,7.61
5,C1-N2-C3-N4 -81°; N2-C3-N4-C5 120°; N4-C5-N6-O7 -157°; C10-C12-N13-C14 136°; C12-N13-C14-C15 -179°,16.35

### CC(C)(C)CC(C)(C)C(F)(F)F

conformer,shape,ΔE (kJ/mol)
1,C1-C2-C5-C6 -75°; C2-C5-C6-C7 -79°; C5-C6-C9-F10 56°,0.00
2,C1-C2-C5-C6 79°; C2-C5-C6-C7 68°; C5-C6-C9-F10 -48°,3.41
3,C1-C2-C5-C6 175°; C2-C5-C6-C7 157°; C5-C6-C9-F10 69°,7.64

### COCc1ccn[nH]1

conformer,shape,ΔE (kJ/mol)
1,C1-O2-C3-C4 -70°; O2-C3-C4-C5 140°,0.00
2,C1-O2-C3-C4 -179°; O2-C3-C4-C5 -180°,1.50
3,C1-O2-C3-C4 -64°; O2-C3-C4-C5 -65°,6.13

### CNC(=O)c1cccc(-c2ccccc2)c1

conformer,shape,ΔE (kJ/mol)
1,C1-N2-C3-O4 -5°; N2-C3-C5-C6 21°; C8-C9-C10-C11 142°,0.00
2,C1-N2-C3-O4 5°; N2-C3-C5-C6 158°; C8-C9-C10-C11 -40°,0.11
3,C1-N2-C3-O4 -5°; N2-C3-C5-C6 24°; C8-C9-C10-C11 38°,0.57
4,C1-N2-C3-O4 -161°; N2-C3-C5-C6 41°; C8-C9-C10-C11 142°,17.48

### CC[C@@H]1C=C1c1ccc(C(F)(F)F)cc1

conformer,shape,ΔE (kJ/mol)
1,C1-C2-C3-C4 32°; C4-C5-C6-C7 -179°; C8-C9-C10-F11 -150°,0.00
2,C1-C2-C3-C4 150°; C4-C5-C6-C7 -6°; C8-C9-C10-F11 54°,0.29
3,C1-C2-C3-C4 -84°; C4-C5-C6-C7 0°; C8-C9-C10-F11 153°,0.50
4,C1-C2-C3-C4 155°; C4-C5-C6-C7 -3°; C8-C9-C10-F11 87°,0.50